Conformers, computed (gas phase, atoms numbered as in the SMILES, hydrogens last, from a machine-learned potential, ±0.4 kJ/mol):

CC(=O)Sc1nnn[nH]1:

conformer: shape, energy above the lowest (kJ/mol)
- 1: C1-C2-S4-C5 -179°; C2-S4-C5-N6 180°; hydrogen bond N9-H···O3 2.01 Å, 0.0
- 2: C1-C2-S4-C5 -177°; C2-S4-C5-N6 178°; hydrogen bond N9-H···O3 2.01 Å, 0.1
- 3: C1-C2-S4-C5 -179°; C2-S4-C5-N6 180°; hydrogen bond N9-H···O3 2.02 Å, 1.0

13
CC(=O)Sc1nnn[nH]1 conformer 1, 0.0 kJ/mol
C 0.118 -1.899 -1.845
C 0.305 -0.881 -0.756
O 1.367 -0.656 -0.230
S -1.217 -0.049 -0.357
C -0.721 1.081 0.873
N -1.569 1.908 1.444
N -0.827 2.618 2.337
N 0.407 2.248 2.316
N 0.497 1.275 1.395
H 0.632 -1.541 -2.735
H -0.930 -2.068 -2.078
H 0.586 -2.828 -1.529
H 1.352 0.793 1.164

13
CC(=O)Sc1nnn[nH]1 conformer 2, 0.1 kJ/mol
C -0.294 -2.323 -1.242
C -0.119 -0.901 -0.790
O -0.192 0.051 -1.527
S 0.180 -0.800 0.963
C 0.243 0.917 1.241
N 0.407 1.424 2.443
N 0.411 2.773 2.264
N 0.259 3.079 1.022
N 0.152 1.917 0.354
H -1.362 -2.532 -1.294
H 0.168 -3.028 -0.556
H 0.130 -2.427 -2.237
H 0.017 1.850 -0.642

13
CC(=O)Sc1nnn[nH]1 conformer 3, 1.0 kJ/mol
C -1.067 -2.417 0.256
C -0.242 -1.161 0.231
O 0.894 -1.089 0.632
S -1.151 0.207 -0.467
C 0.005 1.507 -0.399
N -0.282 2.714 -0.836
N 0.846 3.445 -0.627
N 1.774 2.730 -0.092
N 1.263 1.497 0.062
H -1.967 -2.259 0.848
H -0.472 -3.215 0.687
H -1.371 -2.680 -0.756
H 1.770 0.722 0.460

Cc1ccc(CC(=O)CO)cc1:

- 1: C4-C5-C6-C7 112°; C5-C6-C7-O8 96°; C6-C7-C9-O10 174°; C7-C9-O10-H22 4°; hydrogen bond O10-H···O8 2.03 Å, 0.0
- 2: C4-C5-C6-C7 114°; C5-C6-C7-O8 93°; C6-C7-C9-O10 174°; C7-C9-O10-H22 4°; hydrogen bond O10-H···O8 2.03 Å, 0.0
- 3: C4-C5-C6-C7 -113°; C5-C6-C7-O8 -95°; C6-C7-C9-O10 -175°; C7-C9-O10-H22 -3°; hydrogen bond O10-H···O8 2.03 Å, 0.1
- 4: C4-C5-C6-C7 -106°; C5-C6-C7-O8 -124°; C6-C7-C9-O10 177°; C7-C9-O10-H22 1°; hydrogen bond O10-H···O8 2.02 Å, 0.9
- 5: C4-C5-C6-C7 -89°; C5-C6-C7-O8 -1°; C6-C7-C9-O10 180°; C7-C9-O10-H22 0°; hydrogen bond O10-H···O8 2.02 Å, 5.2

C=C/C=C(/CC#N)C(=O)Cc1ccccc1:

- 1: C1-C2-C3-C4 177°; C3-C4-C5-C6 1°; C3-C4-C8-O9 123°; C4-C8-C10-C11 -68°; C8-C10-C11-C12 -79°, 0.0
- 2: C1-C2-C3-C4 176°; C3-C4-C5-C6 1°; C3-C4-C8-O9 125°; C4-C8-C10-C11 -69°; C8-C10-C11-C12 -77°, 0.0
- 3: C1-C2-C3-C4 -179°; C3-C4-C5-C6 -114°; C3-C4-C8-O9 -154°; C4-C8-C10-C11 50°; C8-C10-C11-C12 -140°, 4.7
- 4: C1-C2-C3-C4 -179°; C3-C4-C5-C6 -101°; C3-C4-C8-O9 -63°; C4-C8-C10-C11 -77°; C8-C10-C11-C12 -74°, 6.2

C=C/C=C(\CC#N)C(=O)Cc1ccccc1:

- 1: C1-C2-C3-C4 -178°; C3-C4-C5-C6 -67°; C3-C4-C8-O9 -174°; C4-C8-C10-C11 -77°; C8-C10-C11-C12 -51°, 0.0
- 2: C1-C2-C3-C4 179°; C3-C4-C5-C6 69°; C3-C4-C8-O9 -179°; C4-C8-C10-C11 -74°; C8-C10-C11-C12 -50°, 0.2
- 3: C1-C2-C3-C4 180°; C3-C4-C5-C6 -92°; C3-C4-C8-O9 -178°; C4-C8-C10-C11 67°; C8-C10-C11-C12 -140°, 0.7
- 4: C1-C2-C3-C4 -178°; C3-C4-C5-C6 -69°; C3-C4-C8-O9 -179°; C4-C8-C10-C11 -177°; C8-C10-C11-C12 -79°, 5.6
- 5: C1-C2-C3-C4 -42°; C3-C4-C5-C6 97°; C3-C4-C8-O9 174°; C4-C8-C10-C11 -67°; C8-C10-C11-C12 -42°, 10.1

C1CC1CN[C@H]1Cc2[nH]nnc21:

- 1: C2-C3-C4-N5 -154°; C3-C4-N5-C6 173°; C4-N5-C6-C7 -172°, 0.0
- 2: C2-C3-C4-N5 92°; C3-C4-N5-C6 -66°; C4-N5-C6-C7 -163°, 1.2
- 3: C2-C3-C4-N5 -160°; C3-C4-N5-C6 55°; C4-N5-C6-C7 176°, 1.8
- 4: C2-C3-C4-N5 153°; C3-C4-N5-C6 -176°; C4-N5-C6-C7 -70°, 2.0
- 5: C2-C3-C4-N5 85°; C3-C4-N5-C6 -175°; C4-N5-C6-C7 69°, 3.8

CC(=O)CC(=O)CCC=O:

- 1: C1-C2-C4-C5 83°; C2-C4-C5-O6 -107°; C4-C5-C7-C8 -153°; C5-C7-C8-C9 63°; C7-C8-C9-O10 -1°, 0.0
- 2: C1-C2-C4-C5 174°; C2-C4-C5-O6 -119°; C4-C5-C7-C8 138°; C5-C7-C8-C9 -65°; C7-C8-C9-O10 2°, 4.1
- 3: C1-C2-C4-C5 -92°; C2-C4-C5-O6 106°; C4-C5-C7-C8 -146°; C5-C7-C8-C9 65°; C7-C8-C9-O10 -3°, 5.8
- 4: C1-C2-C4-C5 -173°; C2-C4-C5-O6 -95°; C4-C5-C7-C8 -74°; C5-C7-C8-C9 82°; C7-C8-C9-O10 4°, 8.7